Conformers, computed (gas phase, atoms numbered as in the SMILES, hydrogens last, ±0.1 kcal/mol)

CSc1cc(/C=N\O)c2c(C(N)=O)nc(NO)cc2c1:

{"conformer": "1", "shape": "C1-S2-C3-C4 -179°; C4-C5-C6-N7 113°; C6-N7-O8-H26 180°; C9-C10-C11-N12 150°; C10-C11-N12-H27 15°", "energy_above_the_lowest_kcal_per_mol": 0.00}
{"conformer": "2", "shape": "C1-S2-C3-C4 -6°; C4-C5-C6-N7 115°; C6-N7-O8-H26 180°; C9-C10-C11-N12 151°; C10-C11-N12-H27 15°", "energy_above_the_lowest_kcal_per_mol": 1.11}
{"conformer": "3", "shape": "C1-S2-C3-C4 -178°; C4-C5-C6-N7 -38°; C6-N7-O8-H26 -175°; C9-C10-C11-N12 145°; C10-C11-N12-H27 166°", "energy_above_the_lowest_kcal_per_mol": 1.37}

CSc1cc(C=O)ccc1C:

{"conformer": "1", "shape": "C1-S2-C3-C4 0°; C4-C5-C6-O7 0°", "energy_above_the_lowest_kcal_per_mol": 0.00}
{"conformer": "2", "shape": "C1-S2-C3-C4 93°; C4-C5-C6-O7 -179°", "energy_above_the_lowest_kcal_per_mol": 2.68}

CSc1cc(C=O)nnn1:

{"conformer": "1", "shape": "C1-S2-C3-C4 -180°; C4-C5-C6-O7 0°", "energy_above_the_lowest_kcal_per_mol": 0.00}
{"conformer": "2", "shape": "C1-S2-C3-C4 180°; C4-C5-C6-O7 180°", "energy_above_the_lowest_kcal_per_mol": 4.65}

CSc1cc(CCO)ccc1/C=C/C1CCC1:

{"conformer": "1", "shape": "C1-S2-C3-C4 113°; C4-C5-C6-C7 94°; C5-C6-C7-O8 -63°; C6-C7-O8-H26 59°; C10-C11-C12-C13 -29°", "energy_above_the_lowest_kcal_per_mol": 0.00}
{"conformer": "2", "shape": "C1-S2-C3-C4 -113°; C4-C5-C6-C7 89°; C5-C6-C7-O8 179°; C6-C7-O8-H26 179°; C10-C11-C12-C13 29°", "energy_above_the_lowest_kcal_per_mol": 0.83}
{"conformer": "3", "shape": "C1-S2-C3-C4 -111°; C4-C5-C6-C7 94°; C5-C6-C7-O8 -63°; C6-C7-O8-H26 -66°; C10-C11-C12-C13 29°", "energy_above_the_lowest_kcal_per_mol": 1.53}
{"conformer": "4", "shape": "C1-S2-C3-C4 -112°; C4-C5-C6-C7 -159°; C5-C6-C7-O8 -71°; C6-C7-O8-H26 -61°; C10-C11-C12-C13 28°", "energy_above_the_lowest_kcal_per_mol": 2.19}